# Reaction enthalpies from bond strengths, computed (gas phase, 298.15 K, bond dissociation enthalpies in kJ/mol, ±2 kJ/mol)

OCc1cocc1S + Cl → OCc1cocc1Cl + S; broken C-S in OCc1cocc1S 400.4, Cl-H in Cl 431.1; formed C-Cl in OCc1cocc1Cl 424.7, S-H in S 380.5; ΔH 831.5 - 805.2 = 26.3 kJ/mol